Bond dissociation enthalpy by substituent (calculated, isolated molecules, 298.15 K, ±2 kJ/mol)

substituent,molecule,product,bond dissociation enthalpy (kJ/mol)
cyclopropyl,NC(=O)c1ccc(C2CC2)cc1,NC(=O)c1[c]cc(C2CC2)cc1 + [H],462.5
H,carbamoylbenzene (NC(=O)c1ccccc1),NC(=O)c1[c]cccc1 + [H],463.5
carbamoyl,NC(=O)c1ccc(C(N)=O)cc1,NC(=O)c1[c]cc(C(N)=O)cc1 + [H],464.2
carboxy,NC(=O)c1ccc(C(=O)O)cc1,NC(=O)c1[c]cc(C(=O)O)cc1 + [H],465.2
trifluoromethyl,NC(=O)c1ccc(C(F)(F)F)cc1,NC(=O)c1[c]cc(C(F)(F)F)cc1 + [H],466.2

substituent,molecule,product,bond dissociation enthalpy (kJ/mol)
ethyl,CCc1cccc(O)c1,CCc1cc[c]c(O)c1 + [H],474.9
vinyl,C=Cc1cccc(O)c1,C=Cc1cc[c]c(O)c1 + [H],475.2
methylsulfonyl,CS(=O)(=O)c1cccc(O)c1,CS(=O)(=O)c1cc[c]c(O)c1 + [H],477.1
amino,Nc1cccc(O)c1,Nc1cc[c]c(O)c1 + [H],478.3
dimethylamino,CN(C)c1cccc(O)c1,CN(C)c1cc[c]c(O)c1 + [H],478.6

substituent,molecule,product,bond dissociation enthalpy (kJ/mol)
carbamoyl,NC(=O)c1cccc(S)n1,NC(=O)c1cc[c]c(S)n1 + [H],477.1
cyclopropyl,Sc1cccc(C2CC2)n1,Sc1[c]ccc(C2CC2)n1 + [H],477.5
methylsulfonyl,CS(=O)(=O)c1cccc(S)n1,CS(=O)(=O)c1cc[c]c(S)n1 + [H],477.7
mercapto,Sc1cccc(S)n1,Sc1[c]ccc(S)n1 + [H],479.2
dimethylamino,CN(C)c1cccc(S)n1,CN(C)c1cc[c]c(S)n1 + [H],481.4